## Computed conformers (isolated molecules, atoms numbered as in the SMILES, hydrogens last, machine-learned potential, ±0.4 kJ/mol)

### CC/C=C/C=C\C=C\C#N

{"conformer": "1", "shape": "C1-C2-C3-C4 118°; C3-C4-C5-C6 180°; C5-C6-C7-C8 180°", "energy_above_the_lowest_kj_per_mol": 0.00}
{"conformer": "2", "shape": "C1-C2-C3-C4 0°; C3-C4-C5-C6 180°; C5-C6-C7-C8 180°", "energy_above_the_lowest_kj_per_mol": 0.00}
{"conformer": "3", "shape": "C1-C2-C3-C4 119°; C3-C4-C5-C6 43°; C5-C6-C7-C8 -173°", "energy_above_the_lowest_kj_per_mol": 12.23}
{"conformer": "4", "shape": "C1-C2-C3-C4 116°; C3-C4-C5-C6 -42°; C5-C6-C7-C8 173°", "energy_above_the_lowest_kj_per_mol": 12.61}
{"conformer": "5", "shape": "C1-C2-C3-C4 -117°; C3-C4-C5-C6 176°; C5-C6-C7-C8 -38°", "energy_above_the_lowest_kj_per_mol": 14.69}

### CC/C=C/C=C/C=C\C(=O)O

{"conformer": "1", "shape": "C1-C2-C3-C4 -118°; C3-C4-C5-C6 -180°; C5-C6-C7-C8 180°; C7-C8-C9-O10 0°; C8-C9-O11-H23 180°", "energy_above_the_lowest_kj_per_mol": 0.00}
{"conformer": "2", "shape": "C1-C2-C3-C4 0°; C3-C4-C5-C6 -180°; C5-C6-C7-C8 180°; C7-C8-C9-O10 0°; C8-C9-O11-H23 -180°", "energy_above_the_lowest_kj_per_mol": 0.28}
{"conformer": "3", "shape": "C1-C2-C3-C4 -119°; C3-C4-C5-C6 180°; C5-C6-C7-C8 -180°; C7-C8-C9-O10 -179°; C8-C9-O11-H23 -180°", "energy_above_the_lowest_kj_per_mol": 6.01}
{"conformer": "4", "shape": "C1-C2-C3-C4 0°; C3-C4-C5-C6 -180°; C5-C6-C7-C8 -180°; C7-C8-C9-O10 -180°; C8-C9-O11-H23 -180°", "energy_above_the_lowest_kj_per_mol": 6.30}
{"conformer": "5", "shape": "C1-C2-C3-C4 -119°; C3-C4-C5-C6 22°; C5-C6-C7-C8 178°; C7-C8-C9-O10 0°; C8-C9-O11-H23 180°", "energy_above_the_lowest_kj_per_mol": 12.65}

### CC/C=C/C=C\C=C/C(C)C

{"conformer": "1", "shape": "C1-C2-C3-C4 118°; C3-C4-C5-C6 -180°; C5-C6-C7-C8 180°; C7-C8-C9-C10 -119°", "energy_above_the_lowest_kj_per_mol": 0.00}
{"conformer": "2", "shape": "C1-C2-C3-C4 0°; C3-C4-C5-C6 -180°; C5-C6-C7-C8 -180°; C7-C8-C9-C10 -120°", "energy_above_the_lowest_kj_per_mol": 0.33}
{"conformer": "3", "shape": "C1-C2-C3-C4 -118°; C3-C4-C5-C6 -174°; C5-C6-C7-C8 56°; C7-C8-C9-C10 -128°", "energy_above_the_lowest_kj_per_mol": 9.12}
{"conformer": "4", "shape": "C1-C2-C3-C4 117°; C3-C4-C5-C6 -176°; C5-C6-C7-C8 56°; C7-C8-C9-C10 110°", "energy_above_the_lowest_kj_per_mol": 9.74}
{"conformer": "5", "shape": "C1-C2-C3-C4 118°; C3-C4-C5-C6 179°; C5-C6-C7-C8 179°; C7-C8-C9-C10 64°", "energy_above_the_lowest_kj_per_mol": 12.73}

### CC/C=C/C=C\C=C\C(C)C

{"conformer": "1", "shape": "C1-C2-C3-C4 -118°; C3-C4-C5-C6 -180°; C5-C6-C7-C8 -180°; C7-C8-C9-C10 -119°", "energy_above_the_lowest_kj_per_mol": 0.00}
{"conformer": "2", "shape": "C1-C2-C3-C4 118°; C3-C4-C5-C6 180°; C5-C6-C7-C8 -179°; C7-C8-C9-C10 3°", "energy_above_the_lowest_kj_per_mol": 1.03}
{"conformer": "3", "shape": "C1-C2-C3-C4 0°; C3-C4-C5-C6 -180°; C5-C6-C7-C8 179°; C7-C8-C9-C10 121°", "energy_above_the_lowest_kj_per_mol": 1.36}
{"conformer": "4", "shape": "C1-C2-C3-C4 0°; C3-C4-C5-C6 -175°; C5-C6-C7-C8 43°; C7-C8-C9-C10 -120°", "energy_above_the_lowest_kj_per_mol": 12.46}
{"conformer": "5", "shape": "C1-C2-C3-C4 122°; C3-C4-C5-C6 43°; C5-C6-C7-C8 -176°; C7-C8-C9-C10 -124°", "energy_above_the_lowest_kj_per_mol": 13.21}

### CC\C=C/C=C/C=C\[C@@H]1CO1

{"conformer": "1", "shape": "C1-C2-C3-C4 123°; C3-C4-C5-C6 178°; C5-C6-C7-C8 177°; C7-C8-C9-C10 -149°", "energy_above_the_lowest_kj_per_mol": 0.00}
{"conformer": "2", "shape": "C1-C2-C3-C4 118°; C3-C4-C5-C6 180°; C5-C6-C7-C8 -180°; C7-C8-C9-C10 75°", "energy_above_the_lowest_kj_per_mol": 4.92}
{"conformer": "3", "shape": "C1-C2-C3-C4 112°; C3-C4-C5-C6 179°; C5-C6-C7-C8 35°; C7-C8-C9-C10 -135°", "energy_above_the_lowest_kj_per_mol": 10.06}
{"conformer": "4", "shape": "C1-C2-C3-C4 140°; C3-C4-C5-C6 36°; C5-C6-C7-C8 179°; C7-C8-C9-C10 -150°", "energy_above_the_lowest_kj_per_mol": 12.49}
{"conformer": "5", "shape": "C1-C2-C3-C4 114°; C3-C4-C5-C6 -178°; C5-C6-C7-C8 -28°; C7-C8-C9-C10 -60°", "energy_above_the_lowest_kj_per_mol": 16.40}

### CC/C=C/C=C/C=C/Cl

{"conformer": "1", "shape": "C1-C2-C3-C4 118°; C3-C4-C5-C6 180°; C5-C6-C7-C8 180°", "energy_above_the_lowest_kj_per_mol": 0.00}
{"conformer": "2", "shape": "C1-C2-C3-C4 0°; C3-C4-C5-C6 180°; C5-C6-C7-C8 -180°", "energy_above_the_lowest_kj_per_mol": 0.45}
{"conformer": "3", "shape": "C1-C2-C3-C4 -120°; C3-C4-C5-C6 179°; C5-C6-C7-C8 -33°", "energy_above_the_lowest_kj_per_mol": 13.00}
{"conformer": "4", "shape": "C1-C2-C3-C4 2°; C3-C4-C5-C6 -178°; C5-C6-C7-C8 33°", "energy_above_the_lowest_kj_per_mol": 13.48}
{"conformer": "5", "shape": "C1-C2-C3-C4 -120°; C3-C4-C5-C6 32°; C5-C6-C7-C8 35°", "energy_above_the_lowest_kj_per_mol": 25.18}